# Computed enthalpies of homolysis (isolated molecules, 298.15 K, some bonds left out, from a machine-learned potential, ±1.9 kJ/mol)

## ON1CCOC(F)C1

{"bond": "N-O", "radicals_formed": "[OH] + FC1C[N]CCO1", "enthalpy_of_homolysis_kj_per_mol": 253}
{"bond": "O-H", "radicals_formed": "[O]N1CCOC(F)C1 + [H]", "enthalpy_of_homolysis_kj_per_mol": 307}
{"bond": "C-H", "radicals_formed": "ON1C[CH]OC(F)C1 + [H]", "enthalpy_of_homolysis_kj_per_mol": 404}
{"bond": "C-H", "radicals_formed": "ON1CCO[C](F)C1 + [H]", "enthalpy_of_homolysis_kj_per_mol": 406}
{"bond": "C-F", "radicals_formed": "ON1C[CH]OCC1 + [F]", "enthalpy_of_homolysis_kj_per_mol": 480}

## ON1CCOC(S)C1

{"bond": "N-O", "radicals_formed": "[OH] + SC1C[N]CCO1", "enthalpy_of_homolysis_kj_per_mol": 264}
{"bond": "C-S", "radicals_formed": "ON1C[CH]OCC1 + [SH]", "enthalpy_of_homolysis_kj_per_mol": 306}
{"bond": "O-H", "radicals_formed": "[O]N1CCOC(S)C1 + [H]", "enthalpy_of_homolysis_kj_per_mol": 319}
{"bond": "S-H", "radicals_formed": "ON1CCOC([S])C1 + [H]", "enthalpy_of_homolysis_kj_per_mol": 366}
{"bond": "C-H", "radicals_formed": "ON1CCO[C](S)C1 + [H]", "enthalpy_of_homolysis_kj_per_mol": 396}
{"bond": "C-H", "radicals_formed": "ON1[CH]C(S)OCC1 + [H]", "enthalpy_of_homolysis_kj_per_mol": 398}
{"bond": "C-H", "radicals_formed": "ON1[CH]COC(S)C1 + [H]", "enthalpy_of_homolysis_kj_per_mol": 404}
{"bond": "C-H", "radicals_formed": "ON1C[CH]OC(S)C1 + [H]", "enthalpy_of_homolysis_kj_per_mol": 408}

## ON1CCOCC1

{"bond": "N-O", "radicals_formed": "[OH] + C1COCC[N]1", "enthalpy_of_homolysis_kj_per_mol": 263}
{"bond": "O-H", "radicals_formed": "[O]N1CCOCC1 + [H]", "enthalpy_of_homolysis_kj_per_mol": 316}
{"bond": "C-H", "radicals_formed": "ON1[CH]COCC1 + [H]", "enthalpy_of_homolysis_kj_per_mol": 403}
{"bond": "C-H", "radicals_formed": "ON1C[CH]OCC1 + [H]", "enthalpy_of_homolysis_kj_per_mol": 406}

## SC1CN(Cl)CCO1

{"bond": "Cl-N", "radicals_formed": "SC1C[N]CCO1 + [Cl]", "enthalpy_of_homolysis_kj_per_mol": 237}
{"bond": "C-S", "radicals_formed": "[SH] + ClN1C[CH]OCC1", "enthalpy_of_homolysis_kj_per_mol": 298}
{"bond": "S-H", "radicals_formed": "[S]C1CN(Cl)CCO1 + [H]", "enthalpy_of_homolysis_kj_per_mol": 360}
{"bond": "C-H", "radicals_formed": "S[C]1CN(Cl)CCO1 + [H]", "enthalpy_of_homolysis_kj_per_mol": 389}
{"bond": "C-H", "radicals_formed": "SC1CN(Cl)C[CH]O1 + [H]", "enthalpy_of_homolysis_kj_per_mol": 406}

## SC1CN(S)CCO1

{"bond": "N-S", "radicals_formed": "SC1C[N]CCO1 + [SH]", "enthalpy_of_homolysis_kj_per_mol": 251}
{"bond": "S-H", "radicals_formed": "[S]N1CCOC(S)C1 + [H]", "enthalpy_of_homolysis_kj_per_mol": 285}
{"bond": "C-S", "radicals_formed": "[SH] + SN1C[CH]OCC1", "enthalpy_of_homolysis_kj_per_mol": 295}
{"bond": "S-H", "radicals_formed": "[S]C1CN(S)CCO1 + [H]", "enthalpy_of_homolysis_kj_per_mol": 356}
{"bond": "C-H", "radicals_formed": "SC1[CH]N(S)CCO1 + [H]", "enthalpy_of_homolysis_kj_per_mol": 379}
{"bond": "C-H", "radicals_formed": "S[C]1CN(S)CCO1 + [H]", "enthalpy_of_homolysis_kj_per_mol": 382}
{"bond": "C-H", "radicals_formed": "SC1CN(S)[CH]CO1 + [H]", "enthalpy_of_homolysis_kj_per_mol": 390}
{"bond": "C-H", "radicals_formed": "SC1CN(S)C[CH]O1 + [H]", "enthalpy_of_homolysis_kj_per_mol": 404}

## BrC1CCN(Br)C1

{"bond": "Br-N", "radicals_formed": "BrC1CC[N]C1 + [Br]", "enthalpy_of_homolysis_kj_per_mol": 184}
{"bond": "C-Br", "radicals_formed": "[Br] + BrN1C[CH]CC1", "enthalpy_of_homolysis_kj_per_mol": 286}
{"bond": "C-H", "radicals_formed": "Br[C]1CCN(Br)C1 + [H]", "enthalpy_of_homolysis_kj_per_mol": 404}
{"bond": "C-H", "radicals_formed": "BrC1[CH]CN(Br)C1 + [H]", "enthalpy_of_homolysis_kj_per_mol": 405}

## BrC1CCNC1

{"bond": "C-Br", "radicals_formed": "[Br] + [CH]1CCNC1", "enthalpy_of_homolysis_kj_per_mol": 293}
{"bond": "C-H", "radicals_formed": "BrC1[CH]NCC1 + [H]", "enthalpy_of_homolysis_kj_per_mol": 349}
{"bond": "C-H", "radicals_formed": "BrC1C[CH]NC1 + [H]", "enthalpy_of_homolysis_kj_per_mol": 386}
{"bond": "N-H", "radicals_formed": "BrC1CC[N]C1 + [H]", "enthalpy_of_homolysis_kj_per_mol": 388}
{"bond": "C-H", "radicals_formed": "BrC1[CH]CNC1 + [H]", "enthalpy_of_homolysis_kj_per_mol": 395}
{"bond": "C-H", "radicals_formed": "Br[C]1CCNC1 + [H]", "enthalpy_of_homolysis_kj_per_mol": 408}

## BrN1CCCC1

{"bond": "Br-N", "radicals_formed": "[Br] + C1CC[N]C1", "enthalpy_of_homolysis_kj_per_mol": 189}
{"bond": "C-H", "radicals_formed": "BrN1C[CH]CC1 + [H]", "enthalpy_of_homolysis_kj_per_mol": 410}